Calculated positions (Å), a relaxed molecule. Atoms in no particular order

Positions:
N1 -2.568 0.425 -0.151
H2 2.218 1.473 0.946
C3 -1.708 1.043 0.746
C4 0.592 0.101 0.629
H5 0.072 0.197 -3.156
H6 0.073 2.129 0.252
C7 1.879 0.449 1.018
H8 0.889 -3.194 1.336
H9 3.738 -0.281 1.809
C10 -0.669 0.923 -1.426
H11 -0.900 1.898 -1.864
C12 -2.010 0.185 -1.397
N13 0.386 0.326 -2.202
N14 2.395 -1.822 1.612
O15 -2.511 -0.455 -2.283
H16 -0.761 -1.584 0.474
C17 1.155 -2.150 1.237
C18 2.733 -0.536 1.499
H19 -3.509 0.161 0.095
C20 0.228 -1.238 0.748
H21 0.622 -0.591 -1.842
O22 -2.002 1.395 1.856
C23 -0.344 1.142 0.067

Bonds of each atom but hydrogen, with their lengths:
N1: C3 1.388, C12 1.386, H19 1.008
C3: N1 1.388, O22 1.201, C23 1.527
C4: C7 1.389, C20 1.393, C23 1.509
C7: H2 1.081, C4 1.389, C18 1.390
C10: H11 1.094, C12 1.531, N13 1.439, C23 1.544
C12: N1 1.386, C10 1.531, O15 1.202
N13: H5 1.013, C10 1.439, H21 1.013
N14: C17 1.336, C18 1.334
O15: C12 1.202
C17: H8 1.082, N14 1.336, C20 1.389
C18: C7 1.390, H9 1.082, N14 1.334
C20: C4 1.393, H16 1.083, C17 1.389
O22: C3 1.201
C23: C3 1.527, C4 1.509, H6 1.087, C10 1.544

Double bonds: C3=O22, C12=O15
Aromatic bonds: C4:C7, C4:C20, C7:C18, N14:C17, N14:C18, C17:C20

SMILES: N[C@H]1C(=O)NC(=O)[C@H]1c1ccncc1

Atoms in the order of the SMILES: N13, C10, C12, O15, N1, C3, O22, C23, C4, C7, C18, N14, C17, C20